Enthalpies of homolysis of CC(C)(C)C1CC(CO)CO1 (calculated, isolated molecules, 298.15 K, machine-learned potential, ±0.02 eV):

| bond | radicals formed | enthalpy of homolysis (eV) |
| --- | --- | --- |
| C-C | methyl radical ([CH3]) + C[C](C)C1CC(CO)CO1 | 3.801 |
| C-C | tert-butyl radical (C[C](C)C) + OCC1C[CH]OC1 | 3.620 |
| C-C | CC(C)(C)C1C[CH]CO1 + [CH2]O | 3.713 |
| C-O | [CH2]C1COC(C(C)(C)C)C1 + hydroxyl radical ([OH]) | 4.108 |
| C-H | [CH2]C(C)(C)C1CC(CO)CO1 + hydrogen atom ([H]) | 4.443 |
| C-H | CC(C)(C)[C]1CC(CO)CO1 + hydrogen atom ([H]) | 4.059 |
| C-H | CC(C)(C)C1[CH]C(CO)CO1 + hydrogen atom ([H]) | 4.268 |
| C-H | CC(C)(C)C1C[C](CO)CO1 + hydrogen atom ([H]) | 4.263 |
| C-H | CC(C)(C)C1CC([CH]O)CO1 + hydrogen atom ([H]) | 4.084 |
| O-H | CC(C)(C)C1CC(C[O])CO1 + hydrogen atom ([H]) | 4.556 |
| C-H | CC(C)(C)C1CC(CO)[CH]O1 + hydrogen atom ([H]) | 4.093 |